## Heats of reaction (calculated, isolated molecules, 298.15 K, ±0.02 eV)

reaction	type	ΔH (eV)	ΔG (eV)
Sc1nccnn1 + chlorine, ClCl ⇌ Sc1ncc(Cl)nn1 + hydrogen chloride, Cl	chlorination of the aromatic ring	-1.207	-1.187
Sc1nccnn1 + chlorine, ClCl ⇌ Sc1nncc(Cl)n1 + hydrogen chloride, Cl	chlorination of the aromatic ring	-1.301	-1.280